**Conformers, calculated (gas phase, atoms numbered as in the SMILES, hydrogens last, from a machine-learned potential, ±0.1 kcal/mol)**

**C[Si](C)(C)/C(CC(=O)NCc1ncccn1)=N\O**

conformer,shape,relative energy (kcal/mol)
1,C1-Si2-C5-C6 0°; Si2-C5-C6-C7 -68°; C5-C6-C7-O8 148°; C6-C7-N9-C10 -178°; C7-N9-C10-C11 -174°,0.00
2,C1-Si2-C5-C6 -125°; Si2-C5-C6-C7 -69°; C5-C6-C7-O8 17°; C6-C7-N9-C10 -179°; C7-N9-C10-C11 -178°,0.88
3,C1-Si2-C5-C6 -130°; Si2-C5-C6-C7 -76°; C5-C6-C7-O8 52°; C6-C7-N9-C10 178°; C7-N9-C10-C11 -176°,0.90
4,C1-Si2-C5-C6 -115°; Si2-C5-C6-C7 58°; C5-C6-C7-O8 23°; C6-C7-N9-C10 177°; C7-N9-C10-C11 -164°,1.12

**C[Si](C)(C)[C@H](C[C@H](Cl)[C@H]1CO[C@@H]1Cl)c1nn[nH]n1**

conformer,shape,relative energy (kcal/mol)
1,C1-Si2-C5-C6 60°; Si2-C5-C6-C7 175°; C5-C6-C7-Cl8 -70°; C6-C7-C9-C10 -170°; Si2-C5-C14-N15 92°,0.00
2,C1-Si2-C5-C6 177°; Si2-C5-C6-C7 172°; C5-C6-C7-Cl8 -65°; C6-C7-C9-C10 72°; Si2-C5-C14-N15 -84°,1.84
3,C1-Si2-C5-C6 51°; Si2-C5-C6-C7 156°; C5-C6-C7-Cl8 -176°; C6-C7-C9-C10 70°; Si2-C5-C14-N15 -93°,2.26
4,C1-Si2-C5-C6 179°; Si2-C5-C6-C7 171°; C5-C6-C7-Cl8 -69°; C6-C7-C9-C10 -50°; Si2-C5-C14-N15 -82°,2.29

**C[Si](C)(C)[C@H](C[C@H](Cl)[C@@H]1CO[C@H]1Cl)c1nn[nH]n1**

conformer,shape,relative energy (kcal/mol)
1,C1-Si2-C5-C6 -62°; Si2-C5-C6-C7 174°; C5-C6-C7-Cl8 -69°; C6-C7-C9-C10 -77°; Si2-C5-C14-N15 91°,0.00
2,C1-Si2-C5-C6 -65°; Si2-C5-C6-C7 177°; C5-C6-C7-Cl8 -61°; C6-C7-C9-C10 170°; Si2-C5-C14-N15 88°,0.69
3,C1-Si2-C5-C6 -61°; Si2-C5-C6-C7 171°; C5-C6-C7-Cl8 -72°; C6-C7-C9-C10 44°; Si2-C5-C14-N15 -81°,1.63
4,C1-Si2-C5-C6 -71°; Si2-C5-C6-C7 146°; C5-C6-C7-Cl8 -173°; C6-C7-C9-C10 171°; Si2-C5-C14-N15 64°,1.69
5,C1-Si2-C5-C6 -65°; Si2-C5-C6-C7 159°; C5-C6-C7-Cl8 -175°; C6-C7-C9-C10 -86°; Si2-C5-C14-N15 -88°,2.01

**C[Si](C)(C)[C@H](C[C@@H](Cl)[C@H]1CO[C@@H]1Cl)c1nn[nH]n1**

conformer,shape,relative energy (kcal/mol)
1,C1-Si2-C5-C6 -69°; Si2-C5-C6-C7 159°; C5-C6-C7-Cl8 -66°; C6-C7-C9-C10 73°; Si2-C5-C14-N15 84°,0.00
2,C1-Si2-C5-C6 50°; Si2-C5-C6-C7 178°; C5-C6-C7-Cl8 -179°; C6-C7-C9-C10 -165°; Si2-C5-C14-N15 73°,0.54
3,C1-Si2-C5-C6 178°; Si2-C5-C6-C7 174°; C5-C6-C7-Cl8 177°; C6-C7-C9-C10 87°; Si2-C5-C14-N15 -90°,1.42
4,C1-Si2-C5-C6 170°; Si2-C5-C6-C7 155°; C5-C6-C7-Cl8 -61°; C6-C7-C9-C10 178°; Si2-C5-C14-N15 84°,1.53
5,C1-Si2-C5-C6 158°; Si2-C5-C6-C7 58°; C5-C6-C7-Cl8 60°; C6-C7-C9-C10 77°; Si2-C5-C14-N15 74°,1.57

**C[Si](C)(C)[C@H](C[C@H]1CN[C@](/C=N\O)(C(F)F)C[C@@H]1Br)OB(O)O**

conformer,shape,relative energy (kcal/mol)
1,C1-Si2-C5-C6 175°; Si2-C5-C6-C7 84°; C5-C6-C7-C8 78°; N9-C10-C11-N12 -40°; C11-N12-O13-H41 -179°; hydrogen bond N9-H···O13 2.19 Å,0.00
2,C1-Si2-C5-C6 -158°; Si2-C5-C6-C7 -65°; C5-C6-C7-C8 168°; N9-C10-C11-N12 -55°; C11-N12-O13-H41 180°,6.03
3,C1-Si2-C5-C6 57°; Si2-C5-C6-C7 176°; C5-C6-C7-C8 178°; N9-C10-C11-N12 -56°; C11-N12-O13-H41 180°,6.21
4,C1-Si2-C5-C6 -53°; Si2-C5-C6-C7 -180°; C5-C6-C7-C8 159°; N9-C10-C11-N12 41°; C11-N12-O13-H41 -19°; C6 on C7 axial; C11 on C10 equatorial; C14 on C10 axial; Br19 on C18 axial; hydrogen bond O13-H···N9 1.78 Å,8.05

**C[Si](C)(C)[C@H](C[C@H]1CN[C@@](/C=N/O)(C(F)F)C[C@H]1Br)OB(O)O**

conformer,shape,relative energy (kcal/mol)
1,C1-Si2-C5-C6 172°; Si2-C5-C6-C7 180°; C5-C6-C7-C8 95°; N9-C10-C11-N12 -119°; C11-N12-O13-H41 2°; C6 on C7 axial; C11 on C10 axial; C14 on C10 equatorial; Br19 on C18 equatorial,0.00
2,C1-Si2-C5-C6 -169°; Si2-C5-C6-C7 -65°; C5-C6-C7-C8 104°; N9-C10-C11-N12 6°; C11-N12-O13-H41 -3°; C6 on C7 axial; C11 on C10 axial; C14 on C10 equatorial; Br19 on C18 equatorial,0.59
3,C1-Si2-C5-C6 -60°; Si2-C5-C6-C7 177°; C5-C6-C7-C8 77°; N9-C10-C11-N12 -14°; C11-N12-O13-H41 -179°; hydrogen bond N9-H···N12 2.14 Å,0.61
4,C1-Si2-C5-C6 -83°; Si2-C5-C6-C7 59°; C5-C6-C7-C8 63°; N9-C10-C11-N12 -19°; C11-N12-O13-H41 -176°; C6 on C7 equatorial; C11 on C10 equatorial; C14 on C10 axial; Br19 on C18 axial,1.07
5,C1-Si2-C5-C6 -60°; Si2-C5-C6-C7 -178°; C5-C6-C7-C8 95°; N9-C10-C11-N12 -117°; C11-N12-O13-H41 2°; C6 on C7 axial; C11 on C10 axial; C14 on C10 equatorial; Br19 on C18 equatorial,2.27